Calculated reaction energies (isolated molecules, 298.15 K, ±2 kJ/mol):

reaction: type | reaction enthalpy (kJ/mol) | ΔG (kJ/mol)
- C#Cc1cc(O)no1 + ClCl ⇌ C#Cc1onc(O)c1Cl + Cl: chlorination of the aromatic ring | -99 | -97
- C#Cc1cc(O)no1 + [H][H] ⇌ C=Cc1cc(O)no1: hydrogenation of the C#C bond to C=C | -189 | -152